## Conformers of C[Si](C)(C)CC(=O)C[C@H](O)C(F)F, calculated (isolated molecules, atoms numbered as in the SMILES, hydrogens last, machine-learned potential, ±0.4 kJ/mol)

conformer: shape, relative energy (kJ/mol)
1: C1-Si2-C5-C6 -172°; Si2-C5-C6-O7 -81°; C5-C6-C8-C9 -163°; C6-C8-C9-O10 -64°; C8-C9-O10-H28 59°; hydrogen bond O10-H···O7 2.02 Å, 0.00
2: C1-Si2-C5-C6 -69°; Si2-C5-C6-O7 80°; C5-C6-C8-C9 174°; C6-C8-C9-O10 -58°; C8-C9-O10-H28 67°; hydrogen bond O10-H···O7 2.09 Å, 3.71
3: C1-Si2-C5-C6 -53°; Si2-C5-C6-O7 -79°; C5-C6-C8-C9 -177°; C6-C8-C9-O10 56°; C8-C9-O10-H28 -58°; hydrogen bond O10-H···O7 2.05 Å, 5.03
4: C1-Si2-C5-C6 65°; Si2-C5-C6-O7 -87°; C5-C6-C8-C9 130°; C6-C8-C9-O10 54°; C8-C9-O10-H28 -32°; hydrogen bond O10-H···O7 1.88 Å, 5.18
5: C1-Si2-C5-C6 -56°; Si2-C5-C6-O7 -80°; C5-C6-C8-C9 -175°; C6-C8-C9-O10 -174°; C8-C9-O10-H28 -174°, 7.23